Calculated tautomers (isolated molecules, 298.15 K, ±0.018 eV):

| tautomer A | tautomer B | ΔH (A to B) (eV) | ΔG (A to B) (eV) |
| --- | --- | --- | --- |
| c1cnc2[nH]ncc2c1 | c1cnc2n[nH]cc2c1 | 0.315 | 0.320 |
| c1cnc2[nH]ncc2c1 | c1c[nH]c2nncc-2c1 | 0.806 | 0.805 |
| c1cnc2[nH]ncc2n1 | c1cnc2n[nH]cc2n1 | 0.261 | 0.267 |
| c1cnc2[nH]ncc2n1 | c1c[nH]c2cnnc-2n1 | 1.172 | 1.172 |
| c1cnc2[nH]ncc2n1 | c1c[nH]c2nncc-2n1 | 0.937 | 0.935 |
| c1cnc2[nH]nnc2c1 | c1cnc2n[nH]nc2c1 | 0.110 | 0.115 |
| c1cnc2[nH]nnc2c1 | c1cnc2nn[nH]c2c1 | 0.140 | 0.138 |
| c1cnc2[nH]nnc2c1 | c1c[nH]c2nnnc-2c1 | 0.621 | 0.620 |
| c1cnc2c(c1)NCN2 | C1=CNC2=NCNC2=C1 | 0.246 | 0.234 |